# Enthalpies of homolysis of CN(C)c1nc(Br)c[nH]1, calculated (gas phase, 298.15 K, some bonds left out, ±2 kJ/mol)

bond	radicals formed	enthalpy of homolysis (kJ/mol)
N-H	CN(C)C1=NC(Br)=C[N]1 + hydrogen atom, [H]	310.8
C-Br	CN(C)c1n[c]c[nH]1 + bromine atom, [Br]	358.5
C-H	[CH2]N(C)c1nc(Br)c[nH]1 + hydrogen atom, [H]	381.4
C-N	C[N]C + Brc1c[nH][c]n1	432.7
C-H	CN(C)c1nc(Br)[c][nH]1 + hydrogen atom, [H]	486.7